Conformers (calculated, gas phase, atoms numbered as in the SMILES, hydrogens last, ±0.1 kcal/mol):

CC(C)[C@@H]1O[C@H]1c1ccc(C#N)cc1

| conformer | shape | ΔE (kcal/mol) |
| --- | --- | --- |
| 1 | C1-C2-C4-O5 -74°; O5-C6-C7-C8 -164° | 0.00 |
| 2 | C1-C2-C4-O5 168°; O5-C6-C7-C8 -164° | 0.65 |
| 3 | C1-C2-C4-O5 52°; O5-C6-C7-C8 -163° | 0.75 |

CC(C)[C@@H]1O[C@@H]1c1cccs1

| conformer | shape | ΔE (kcal/mol) |
| --- | --- | --- |
| 1 | C1-C2-C4-O5 -74°; O5-C6-C7-C8 4° | 0.00 |
| 2 | C1-C2-C4-O5 162°; O5-C6-C7-C8 24° | 3.13 |
| 3 | C1-C2-C4-O5 13°; O5-C6-C7-C8 36° | 3.90 |